Reaction enthalpies from bond strengths (computed, isolated molecules, 298.15 K, bond dissociation enthalpies in kJ/mol, ±2 kJ/mol)

CC(=O)COC(=O)C(N)OC(C)=O + hydrogen peroxide (OO) -> CC(=O)OC(N)C(=O)OCO + acetic acid (CC(=O)O)
Broken: C-C in CC(=O)COC(=O)C(N)OC(C)=O 343.2, O-O in hydrogen peroxide (OO) 209.5
Formed: C-O in CC(=O)OC(N)C(=O)OCO 420.3, C-O in acetic acid (CC(=O)O) 457.5
ΔH = 552.7 - 877.8 = -325.1 kJ/mol

N#Cc1cccc(C(F)(F)F)n1 + hydrogen ([H][H]) -> 2-cyanopyridine (N#Cc1ccccn1) + fluoroform (FC(F)F)
Broken: C-C in N#Cc1cccc(C(F)(F)F)n1 432.6, H-H in hydrogen ([H][H]) 435.4
Formed: C-H in 2-cyanopyridine (N#Cc1ccccn1) 453.1, C-H in fluoroform (FC(F)F) 446.1
ΔH = 868.0 - 899.2 = -31.2 kJ/mol

CC(=O)Nc1ccc(-c2ccccc2)cc1 + hydrogen chloride (Cl) -> acetyl chloride (CC(=O)Cl) + (4-aminophenyl)benzene (Nc1ccc(-c2ccccc2)cc1)
Broken: C-N in CC(=O)Nc1ccc(-c2ccccc2)cc1 342.3, Cl-H in hydrogen chloride (Cl) 431.1
Formed: C-Cl in acetyl chloride (CC(=O)Cl) 352.4, N-H in (4-aminophenyl)benzene (Nc1ccc(-c2ccccc2)cc1) 375.5
ΔH = 773.4 - 727.9 = 45.5 kJ/mol

O=Cc1ccncc1C1CC1 + hydrogen chloride (Cl) -> O=Cc1ccncc1Cl + cyclopropane (C1CC1)
Broken: C-C in O=Cc1ccncc1C1CC1 476.6, Cl-H in hydrogen chloride (Cl) 431.1
Formed: C-Cl in O=Cc1ccncc1Cl 406.3, C-H in cyclopropane (C1CC1) 454.7
ΔH = 907.7 - 861.0 = 46.7 kJ/mol

CC#CC(O)CC(=O)CCF + water (O) -> OCF + CC#CC(O)CC(C)=O
Broken: C-C in CC#CC(O)CC(=O)CCF 358.4, O-H in water (O) 496.4
Formed: C-O in OCF 431.5, C-H in CC#CC(O)CC(C)=O 403.0
ΔH = 854.8 - 834.5 = 20.3 kJ/mol

CCOS(=O)(=O)O + hydrogen chloride (Cl) -> O=S(=O)(O)OCCl + methane (C)
Broken: C-C in CCOS(=O)(=O)O 389.6, Cl-H in hydrogen chloride (Cl) 431.1
Formed: C-Cl in O=S(=O)(O)OCCl 351.4, C-H in methane (C) 438.0
ΔH = 820.7 - 789.4 = 31.3 kJ/mol

NC(C(=O)O)c1ccccc1 + hydrogen chloride (Cl) -> NC(Cl)C(=O)O + benzene (c1ccccc1)
Broken: C-C in NC(C(=O)O)c1ccccc1 341.5, Cl-H in hydrogen chloride (Cl) 431.1
Formed: C-Cl in NC(Cl)C(=O)O 274.1, C-H in benzene (c1ccccc1) 471.0
ΔH = 772.6 - 745.1 = 27.5 kJ/mol